# Reaction thermochemistry (calculated, gas phase, 298.15 K, machine-learned potential, ±0.7 kcal/mol)

reaction                                                                                            type                                                 heat of reaction (kcal/mol)  ΔG (kcal/mol)
NNc1ccc(Cl)cc1 + nitric acid, O[N+](=O)[O-] -> NNc1ccc(Cl)c([N+](=O)[O-])c1 + water, O              nitration of the aromatic ring with nitric acid      -24.0                        -22.6
NNc1ccc(Cl)cc1 + chlorine, ClCl -> NNc1ccc(Cl)cc1Cl + hydrogen chloride, Cl                         chlorination of the aromatic ring                    -29.4                        -28.8
C=Cc1ccc2nc(CO)[nH]c2c1 -> C=Cc1ccc2nc(C=O)[nH]c2c1 + hydrogen, [H][H]                              loss of hydrogen from the alcohol                    15.4                         7.2
C=Cc1ccc2nc(CO)[nH]c2c1 + hydrogen chloride, Cl -> CC(Cl)c1ccc2nc(CO)[nH]c2c1                       addition of hydrogen chloride to the C=C bond        -14.1                        -3.6
CC(C)CS(=O)(=O)NCN(C)C + chlorine, ClCl -> CC(C)C(Cl)S(=O)(=O)NCN(C)C + hydrogen chloride, Cl       chlorination of a saturated carbon                   -25.9                        -25.4
CC(C)CS(=O)(=O)NCN(C)C + methane, C -> isobutane, CC(C)C + CN(C)CNS(C)(=O)=O                        exchange of groups with methane                      2.4                          0.2
CSc1ccc2cccc(CN)c2c1 + chlorine, ClCl -> NCc1cccc2ccc(SCCl)cc12 + hydrogen chloride, Cl             chlorination of a saturated carbon                   -25.9                        -25.2
CSc1ccc2cccc(CN)c2c1 + nitric acid, O[N+](=O)[O-] -> CSc1ccc2cc([N+](=O)[O-])cc(CN)c2c1 + water, O  nitration of the aromatic ring with nitric acid      -31.6                        -30.1
CC(=O)c1cccc(NCC(C)C)c1 + chlorine, ClCl -> CC(=O)c1cccc(NCC(C)CCl)c1 + hydrogen chloride, Cl       chlorination of a saturated carbon                   -29.8                        -29.0
CC(=O)c1cccc(NCC(C)C)c1 + methylamine, CN -> CN=C(C)c1cccc(NCC(C)C)c1 + water, O                    imine formation with methylamine                     1.4                          2.3
Nc1ccc[nH]1 + nitric acid, O[N+](=O)[O-] -> Nc1cc([N+](=O)[O-])c[nH]1 + water, O                    nitration of the aromatic ring with nitric acid      -31.7                        -30.4
Nc1ccc[nH]1 + chlorine, ClCl -> Nc1cc(Cl)c[nH]1 + hydrogen chloride, Cl                             chlorination of the aromatic ring                    -27.6                        -27.2
CSCC(=O)OCC=O + hydrogen peroxide, OO -> CS(=O)CC(=O)OCC=O + water, O                               oxidation of the sulfur atom with hydrogen peroxide  -52.0                        -50.0
CSCC(=O)OCC=O + methane, C -> acetaldehyde, CC=O + COC(=O)CSC                                       exchange of groups with methane                      1.8                          -0.6
CC(=O)OCC(=O)F + chlorine, ClCl -> O=C(F)COC(=O)CCl + hydrogen chloride, Cl                         chlorination of a saturated carbon                   -22.2                        -21.2
CC(=O)OCC(=O)F + chlorine, ClCl -> CC(=O)OC(Cl)C(=O)F + hydrogen chloride, Cl                       chlorination of a saturated carbon                   -23.2                        -22.6
CC(O)(C#N)Cc1ccccc1 + water, O -> CC(O)(Cc1ccccc1)C(N)=O                                            addition of water to the C≡N bond                    -22.5                        -10.8
CC(O)(C#N)Cc1ccccc1 -> CC(C#N)=Cc1ccccc1 + water, O                                                 loss of water                                        7.3                          -4.4
C=Cc1cc(CC)ccn1 + chlorine, ClCl -> C=Cc1cc(C(C)Cl)ccn1 + hydrogen chloride, Cl                     chlorination of a saturated carbon                   -29.3                        -28.5
C=Cc1cc(CC)ccn1 + hydrogen, [H][H] -> CCc1ccnc(CC)c1                                                hydrogenation of the C=C bond                        -28.3                        -19.9
COC(=O)CNC(=O)OCC(N)=O + water, O -> COC(=O)CNC(=O)O + NC(=O)CO                                     hydrolysis of the C(=O)-O bond                       2.8                          -0.5
COC(=O)CNC(=O)OCC(N)=O + water, O -> COC(=O)CNC(=O)OCC(=O)O + ammonia, N                            hydrolysis of the C(=O)-N bond                       3.7                          3.0
Cc1nccc(F)n1 + nitric acid, O[N+](=O)[O-] -> Cc1ncc([N+](=O)[O-])c(F)n1 + water, O                  nitration of the aromatic ring with nitric acid      -20.4                        -19.2
Cc1nccc(F)n1 + chlorine, ClCl -> Fc1ccnc(CCl)n1 + hydrogen chloride, Cl                             chlorination of a saturated carbon                   -24.6                        -23.6